Acidities, computed (isolated molecules, 298.15 K, from a machine-learned potential, ±2 kJ/mol)

C#Cc1nc(CN)cs1:

ion formed	atom	deprotonation enthalpy (kJ/mol)
[C-]#Cc1nc(CN)cs1	C	1509.6
C#Cc1nc(C[NH-])cs1	N	1632.5

CC(C#N)CCC(=O)O:

ion formed	atom	deprotonation enthalpy (kJ/mol)
CC(C#N)CCC(=O)[O-]	O	1409.6
CC(C#N)C[CH-]C(=O)O	C	1502.6
C[C-](C#N)CCC(=O)O	C	1556.3

CC#CCC(Cl)CO:

ion formed	atom	deprotonation enthalpy (kJ/mol)
CC#CCC(Cl)C[O-]	O	1523.5